**Geometry of NS(=O)(=O)[C@@H]1CN[C@]2(O)N[C@@H](B(O)O)[C@@H](F)C[C@@H]12, C7H15BFN3O5S, calculated (gas phase, Å, at the energy minimum)**

Rotational constants (GHz): 0.785, 0.246, 0.214

33
NS(=O)(=O)[C@@H]1CN[C@]2(O)N[C@@H](B(O)O)[C@@H](F)C[C@@H]12
N 3.212 -2.997 -0.306
S 2.117 -2.125 -1.174
O 1.190 -3.058 -1.738
O 2.829 -1.199 -1.998
C 1.281 -1.196 0.077
C 0.515 -2.096 1.094
N -0.881 -1.615 1.140
C -0.809 -0.273 0.613
O -0.190 0.553 1.597
N -2.071 0.219 0.147
C -1.916 1.618 -0.324
B -1.673 2.660 0.861
O -0.949 3.803 0.761
O -2.363 2.424 2.021
C -0.878 1.636 -1.451
F -0.705 2.970 -1.858
C 0.473 1.055 -1.071
C 0.182 -0.335 -0.542
H 3.087 -3.987 -0.459
H 4.156 -2.693 -0.499
H 2.042 -0.590 0.565
H 0.532 -3.144 0.805
H 0.974 -1.999 2.074
H -1.451 -2.162 0.505
H -0.737 0.496 2.387
H -2.744 0.202 0.905
H -2.870 1.894 -0.785
H -0.579 3.915 -0.119
H -2.249 3.145 2.645
H -1.274 1.105 -2.318
H 1.128 1.032 -1.941
H 0.936 1.665 -0.295
H -0.316 -0.924 -1.318